**Reaction enthalpies from bond strengths (calculated, gas phase, 298.15 K, bond dissociation enthalpies in kJ/mol, ±2 kJ/mol)**

CC(=O)Nc1cccc(CCC(N)=O)c1 + CCl → C + CC(=O)Nc1cc(CCC(N)=O)ccc1Cl; broken H-C in CC(=O)Nc1cccc(CCC(N)=O)c1 475.3, C-Cl in CCl 349.7; formed H-C in C 438.0, C-Cl in CC(=O)Nc1cc(CCC(N)=O)ccc1Cl 411.9; ΔH 825.0 - 849.9 = -24.9 kJ/mol

CC(=O)Oc1ccc2ccc(C(F)(F)F)nc2c1 + [H][H] → CC(=O)O + FC(F)(F)c1ccc2ccccc2n1; broken O-C in CC(=O)Oc1ccc2ccc(C(F)(F)F)nc2c1 418.9, H-H in [H][H] 435.4; formed O-H in CC(=O)O 457.3, C-H in FC(F)(F)c1ccc2ccccc2n1 472.3; ΔH 854.3 - 929.6 = -75.3 kJ/mol

NCC1C=CC=CC1=O + Cl → O=C1C=CC=CC1CCl + N; broken C-N in NCC1C=CC=CC1=O 365.1, Cl-H in Cl 431.1; formed C-Cl in O=C1C=CC=CC1CCl 354.3, N-H in N 448.6; ΔH 796.2 - 802.9 = -6.7 kJ/mol

C=CC(=O)OCCOC + CCl → CCOC + C=CC(=O)OCCl; broken C-C in C=CC(=O)OCCOC 357.4, C-Cl in CCl 349.7; formed C-C in CCOC 364.9, C-Cl in C=CC(=O)OCCl 342.8; ΔH 707.1 - 707.7 = -0.6 kJ/mol

C1=CCC(c2ccco2)CC1 + O → Oc1ccc(C2CC=CCC2)o1 + [H][H]; broken C-H in C1=CCC(c2ccco2)CC1 500.5, O-H in O 496.4; formed C-O in Oc1ccc(C2CC=CCC2)o1 491.1, H-H in [H][H] 435.4; ΔH 996.9 - 926.5 = 70.4 kJ/mol

C#CCBCF + Cl → C#CCBC(F)Cl + [H][H]; broken C-H in C#CCBCF 358.9, Cl-H in Cl 431.1; formed C-Cl in C#CCBC(F)Cl 298.3, H-H in [H][H] 435.4; ΔH 790.0 - 733.7 = 56.3 kJ/mol